# Calculated vibrations (isolated molecules, harmonic)

## N#Cc1nnc(/C=N/[C@H]2N[C@H]3N[C@H](B(O)O)CC[C@H]32)[nH]1, C10H14BN7O2

Vibrational wavenumbers, cm⁻¹: 22, 25, 37, 61, 69, 96, 112, 124, 149, 162, 186, 221, 258, 292, 330, 341, 368, 398, 422, 465, 474, 488, 507, 547, 570, 578, 607, 613, 622, 648, 679, 710, 713, 728, 746, 770, 811, 816, 886, 892, 930, 956, 977, 997, 1022, 1038, 1044, 1048, 1055, 1066, 1094, 1100, 1108, 1121, 1142, 1182, 1196, 1201, 1232, 1257, 1266, 1298, 1310, 1319, 1320, 1336, 1353, 1372, 1384, 1406, 1414, 1423, 1434, 1447, 1473, 1481, 1492, 1495, 1503, 1567, 1693, 2299, 2999, 3030, 3034, 3046, 3061, 3068, 3086, 3089, 3091, 3492, 3554, 3627, 3776, 3852
Zero-point energy: 701 kJ/mol
Entropy at 298.15 K (vibrations below 60 cm^-1 counted as 60): 572.5 J/(mol K)
Rotational constants (GHz): 0.471, 0.221, 0.166

## O=NOCC(=O)O, C2H3NO4

Vibrational wavenumbers, cm⁻¹: 57, 68, 176, 285, 332, 421, 503, 576, 643, 662, 821, 881, 1034, 1133, 1169, 1290, 1329, 1434, 1464, 1738, 1846, 3069, 3143, 3773
Zero-point energy: 167 kJ/mol
Entropy at 298.15 K (vibrations below 60 cm^-1 counted as 60): 353.5 J/(mol K)
Rotational constants (GHz): 7.441, 1.538, 1.357

## CS[C@H]1C(=O)NC(=O)[C@@H]1C(F)(F)F, C6H6F3NO2S

Vibrational wavenumbers, cm⁻¹: 32, 57, 71, 124, 132, 149, 169, 178, 257, 262, 312, 345, 417, 529, 538, 568, 621, 633, 656, 675, 701, 737, 753, 846, 894, 908, 958, 987, 998, 1083, 1155, 1191, 1215, 1239, 1263, 1279, 1299, 1360, 1366, 1381, 1386, 1470, 1493, 1809, 1853, 3054, 3103, 3106, 3147, 3167, 3623
Zero-point energy: 332 kJ/mol
Entropy at 298.15 K (vibrations below 60 cm^-1 counted as 60): 468.2 J/(mol K)
Rotational constants (GHz): 1.030, 0.554, 0.468

## O=C(O)[C@H]1CCCCS[C@]1(Br)NNC(F)(F)F, C8H12BrF3N2O2S

Vibrational wavenumbers, cm⁻¹: 32, 44, 58, 69, 74, 111, 131, 154, 165, 188, 208, 217, 247, 293, 299, 307, 342, 378, 422, 435, 461, 491, 505, 549, 581, 593, 614, 642, 657, 700, 709, 751, 757, 776, 821, 876, 901, 913, 947, 963, 999, 1048, 1077, 1108, 1134, 1144, 1154, 1161, 1204, 1224, 1230, 1245, 1265, 1278, 1305, 1321, 1349, 1358, 1360, 1387, 1394, 1407, 1468, 1490, 1494, 1502, 1503, 1587, 1825, 3031, 3032, 3047, 3059, 3065, 3078, 3092, 3112, 3118, 3501, 3529, 3760
Zero-point energy: 567 kJ/mol
Entropy at 298.15 K (vibrations below 60 cm^-1 counted as 60): 561.6 J/(mol K)
Rotational constants (GHz): 0.449, 0.253, 0.222